Geometry and vibrations of COCNC(=O)NS(C)(=O)=O, C4H10N2O4S, calculated (isolated molecules, Å, at the energy minimum)

21
C4H10N2O4S
H 1.9229 1.2113 -1.6404
H -1.2306 -1.9196 2.0116
H 2.3557 2.1336 1.7283
H -0.2734 -2.5994 -0.7772
C 1.0258 1.6457 -1.1982
C 0.4443 -0.7122 -1.0001
O 1.5807 -1.1175 -1.1150
H -2.6856 -0.8839 2.0547
C 2.1035 1.5078 0.8782
O -2.6267 -0.2155 -0.6894
S -2.0718 -1.4026 -0.1203
N -0.6011 -1.6453 -0.8118
H 0.6053 2.4017 -1.8541
N 0.0619 0.5840 -1.0437
O -2.7426 -2.6530 -0.2060
H -1.1063 -0.1687 1.6297
H -0.9240 0.7948 -1.0340
H 3.0160 1.1643 0.3865
C -1.7272 -1.0595 1.5727
O 1.3240 2.3010 0.0025
H 1.5491 0.6330 1.2261

Harmonic vibrations (cm^-1): 36, 51, 91, 93, 120, 168, 212, 232, 268, 313, 316, 364, 390, 404, 521, 535, 552, 567, 624, 699, 771, 780, 874, 947, 970, 988, 991, 1115, 1135, 1175, 1183, 1189, 1238, 1286, 1358, 1361, 1367, 1426, 1437, 1464, 1470, 1482, 1499, 1501, 1513, 1585, 1786, 3016, 3061, 3067, 3079, 3147, 3150, 3166, 3177, 3582, 3600
Zero-point energy: 434 kJ/mol
Entropy at 298.15 K (vibrations below 60 cm^-1 counted as 60): 459.0 J/(mol K)
Rotational constants (GHz): 1.846, 0.560, 0.528